Geometry and vibrations (computed, gas phase, Å, at the energy minimum)

C1CC[C@H]2[C@H]3OC[C@H]3C[C@H]2NC1, C10H17NO

Harmonic vibrations (cm^-1): 59, 114, 168, 197, 253, 265, 304, 350, 386, 428, 445, 512, 530, 569, 720, 725, 788, 806, 829, 856, 873, 890, 892, 924, 955, 972, 994, 1004, 1018, 1056, 1071, 1081, 1103, 1115, 1131, 1162, 1175, 1188, 1206, 1221, 1238, 1245, 1269, 1280, 1296, 1304, 1326, 1341, 1350, 1352, 1362, 1366, 1384, 1392, 1399, 1405, 1418, 1476, 1484, 1487, 1495, 1497, 1506, 1527, 2912, 2961, 3009, 3025, 3030, 3032, 3042, 3048, 3053, 3063, 3070, 3078, 3089, 3092, 3097, 3112, 3540
Zero-point energy: 692.6 kJ/mol
Entropy at 298.15 K (vibrations below 60 cm^-1 counted as 60): 409.0 J/(mol K)
Rotational constants (GHz): 1.932, 0.708, 0.577

29
C1CC[C@H]2[C@H]3OC[C@H]3C[C@H]2NC1 C10H17NO
C 1.41 2.13 -1.34
C 2.19 0.99 -0.70
C 1.44 0.19 0.37
C 0.37 -0.72 -0.23
C -0.03 -1.87 0.71
O 0.34 -1.69 2.10
C -1.02 -1.93 2.51
C -1.52 -1.74 1.08
C -1.85 -0.31 0.69
C -0.98 -0.04 -0.54
N -0.88 1.38 -0.82
C 0.04 1.74 -1.90
H 2.01 2.56 -2.15
H 1.24 2.91 -0.60
H 3.10 1.41 -0.25
H 2.53 0.29 -1.48
H 0.99 0.86 1.10
H 2.15 -0.43 0.91
H 0.78 -1.15 -1.14
H 0.31 -2.85 0.36
H -1.35 -1.20 3.25
H -1.14 -2.94 2.90
H -2.21 -2.48 0.69
H -2.91 -0.14 0.49
H -1.54 0.38 1.47
H -1.42 -0.59 -1.40
H -1.80 1.73 -1.03
H -0.37 2.59 -2.43
H 0.15 0.92 -2.63

C1CC[C@H]2[C@H]3OC[C@@H]3C[C@H]2NC1, C10H17NO

Harmonic vibrations (cm^-1): 57, 131, 180, 237, 256, 297, 316, 343, 374, 389, 428, 494, 542, 608, 697, 713, 719, 782, 812, 832, 860, 885, 914, 925, 943, 962, 969, 1006, 1036, 1050, 1066, 1078, 1112, 1136, 1154, 1160, 1174, 1181, 1208, 1223, 1246, 1250, 1268, 1285, 1292, 1298, 1319, 1335, 1346, 1358, 1362, 1386, 1404, 1408, 1411, 1417, 1440, 1477, 1482, 1488, 1493, 1498, 1507, 1515, 2953, 2958, 2964, 3012, 3027, 3037, 3041, 3050, 3059, 3066, 3070, 3074, 3078, 3096, 3115, 3136, 3538
Zero-point energy: 692.7 kJ/mol
Entropy at 298.15 K (vibrations below 60 cm^-1 counted as 60): 406.6 J/(mol K)
Rotational constants (GHz): 1.878, 0.697, 0.562

29
C1CC[C@H]2[C@H]3OC[C@@H]3C[C@H]2NC1 C10H17NO
C -0.12 -1.50 2.42
C -1.02 -0.27 2.28
C -0.54 0.73 1.23
C -0.87 0.32 -0.20
C -0.58 1.39 -1.23
O -0.47 2.84 -1.17
C 0.69 2.70 -2.05
C 0.88 1.28 -1.50
C 0.98 -0.17 -1.93
C 0.03 -0.82 -0.85
N 0.85 -1.49 0.15
C 0.10 -2.27 1.13
H -0.55 -2.17 3.17
H 0.86 -1.19 2.80
H -2.04 -0.59 2.03
H -1.08 0.22 3.25
H 0.53 0.91 1.35
H -1.04 1.69 1.41
H -1.92 0.01 -0.23
H -1.14 1.16 -2.15
H 0.38 2.75 -3.09
H 1.45 3.45 -1.83
H 1.40 1.39 -0.55
H 1.97 -0.61 -1.88
H 0.58 -0.33 -2.93
H -0.65 -1.54 -1.34
H 1.49 -2.11 -0.35
H -0.86 -2.61 0.72
H 0.68 -3.17 1.36